A distorted molecule: calculated positions (pm) and forces (nN, ±0.014); atoms in the order of the SMILES, hydrogens last

[SiH3]C/C=C\Br

Energy above the relaxed shape: 73 zJ

Positions:
Si1 -23.8 147.7 -89.7
C2 14.3 -40.1 -79.3
C3 -33.8 -102.0 46.4
C4 26.3 -113.7 162.1
Br5 208.7 -63.2 172.8
H6 -178.9 156.7 -77.3
H7 16.2 199.6 -218.2
H8 32.3 217.2 32.2
H9 -31.9 -82.7 -162.2
H10 116.9 -49.9 -89.1
H11 -147.7 -133.7 53.3
H12 -11.7 -146.4 258.9

Forces:
Si1 -2.620 -1.261 2.589
C2 -1.586 2.239 2.129
C3 -6.183 -0.666 -0.408
C4 1.985 0.113 1.759
Br5 0.441 0.091 0.446
H6 1.907 0.137 -0.302
H7 0.524 0.515 -0.709
H8 -0.094 -0.260 -1.136
H9 -1.320 -1.394 -2.360
H10 3.388 -0.543 -0.314
H11 3.704 1.087 -0.677
H12 -0.148 -0.056 -1.019